Distorted molecules, calculated positions (Å) and forces (kcal/mol/Å, ±0.2). Atoms in the order of the SMILES, hydrogens last

## COC(=O)/C=N\C(=O)COc1ccccc1

Energy above the relaxed shape: 240.9 kcal/mol

C1: at (1.826, 2.765, -2.535); force (143.0, 107.2, -90.2)
O2: at (1.441, 1.609, -2.975); force (-81.4, -154.7, 5.0)
C3: at (1.458, 0.557, -2.032); force (16.4, -30.7, -101.3)
O4: at (2.230, 0.498, -1.163); force (34.2, 28.8, 84.7)
C5: at (1.057, -0.876, -2.593); force (-131.7, 535.8, -331.3)
N6: at (1.129, -1.824, -2.117); force (19.4, -482.4, 272.9)
C7: at (1.598, -2.010, -0.830); force (28.6, 9.1, 25.0)
O8: at (2.712, -2.397, -0.732); force (48.9, -30.4, 13.0)
C9: at (0.835, -1.656, 0.481); force (-27.6, -131.8, -124.6)
O10: at (-0.310, -1.071, -0.068); force (-28.2, 58.7, 61.5)
C11: at (-1.034, -0.409, 0.984); force (229.5, -165.9, 95.4)
C12: at (-2.165, 0.030, 0.890); force (-188.5, 139.3, -183.4)
C13: at (-3.019, 0.657, 1.819); force (-17.9, 4.4, -308.3)
C14: at (-2.712, 0.451, 2.938); force (27.3, -21.4, 443.5)
C15: at (-1.574, -0.295, 3.458); force (38.9, 4.2, -145.6)
C16: at (-0.598, -0.736, 2.344); force (-136.5, 76.0, 69.9)
H17: at (3.113, 2.688, -2.453); force (-76.7, 17.9, 2.7)
H18: at (1.634, 3.437, -3.627); force (10.5, -21.0, 90.6)
H19: at (1.456, 3.049, -1.598); force (-18.4, 21.4, 23.4)
H20: at (0.420, -0.762, -3.587); force (38.3, -0.2, 25.6)
H21: at (0.639, -2.799, 0.779); force (2.7, 60.6, 11.2)
H22: at (1.591, -1.185, 0.992); force (19.8, 38.8, 40.3)
H23: at (-2.218, 0.263, -0.293); force (-28.3, -11.6, 52.9)
H24: at (-3.803, 1.225, 1.503); force (-45.5, 27.5, -19.6)
H25: at (-3.520, 0.960, 3.788); force (58.9, -36.0, -44.7)
H26: at (-1.355, -0.419, 4.476); force (3.2, -6.3, 23.0)
H27: at (0.106, -1.341, 2.740); force (60.8, -37.3, 8.4)

## CO[C@H]1NC(=O)[C@@H]1c1ccc(Cl)cc1

Energy above the relaxed shape: 46.7 kcal/mol

C1: at (-3.224, -1.362, -1.421); force (-25.5, -136.7, -7.8)
O2: at (-2.383, -0.367, -1.235); force (9.6, 88.2, 10.2)
C3: at (-1.113, -0.713, -0.989); force (72.3, -13.7, 32.0)
N4: at (-0.340, -1.193, -2.107); force (30.5, -8.9, -46.9)
C5: at (0.646, -0.151, -2.053); force (5.5, -62.0, -17.3)
O6: at (1.672, -0.017, -2.686); force (-24.4, 6.4, 15.7)
C7: at (-0.037, 0.465, -0.855); force (-47.5, 14.6, -6.0)
C8: at (0.712, 0.703, 0.436); force (-82.1, -29.4, -53.6)
C9: at (1.994, 0.927, 0.312); force (107.5, 23.1, -17.3)
C10: at (2.734, 1.173, 1.482); force (80.2, 2.7, 57.3)
C11: at (2.164, 1.101, 2.773); force (-96.8, -16.3, -103.7)
Cl12: at (2.960, 1.344, 4.178); force (25.9, 7.0, 42.0)
C13: at (0.662, 0.854, 2.752); force (113.7, 35.4, 124.5)
C14: at (0.025, 0.676, 1.650); force (-90.4, -13.2, -78.2)
H15: at (-2.883, -2.049, -2.287); force (-16.2, 25.8, 16.3)
H16: at (-3.165, -2.134, -0.551); force (-9.0, 28.8, -20.0)
H17: at (-4.275, -1.090, -1.575); force (12.9, 8.9, 1.6)
H18: at (-0.955, -1.415, -0.141); force (-19.6, 5.8, -2.9)
H19: at (-0.368, -2.103, -2.670); force (1.6, 47.7, 27.9)
H20: at (-0.534, 1.380, -1.204); force (0.4, 1.0, 5.5)
H21: at (2.529, 0.960, -0.702); force (-23.2, -2.9, 38.8)
H22: at (3.923, 1.342, 1.515); force (-66.3, -7.0, -12.8)
H23: at (0.173, 0.950, 3.721); force (0.5, -6.6, -5.5)
H24: at (-1.113, 0.565, 1.642); force (40.3, 1.4, 0.0)